# Conformers, computed (gas phase, atoms numbered as in the SMILES, hydrogens last, ±0.4 kJ/mol)

## C#C[C@H](SC)n1cc(/C(Br)=N\O)cn1

{"conformer": "1", "shape": "C2-C3-S4-C5 178°; C2-C3-N6-C7 52°; C7-C8-C9-Br10 179°; C9-N11-O12-H21 180°", "relative_energy_kj_per_mol": 0.00}
{"conformer": "2", "shape": "C2-C3-S4-C5 179°; C2-C3-N6-C7 53°; C7-C8-C9-Br10 -177°; C9-N11-O12-H21 180°", "relative_energy_kj_per_mol": 0.05}
{"conformer": "3", "shape": "C2-C3-S4-C5 177°; C2-C3-N6-C7 48°; C7-C8-C9-Br10 0°; C9-N11-O12-H21 180°", "relative_energy_kj_per_mol": 1.31}
{"conformer": "4", "shape": "C2-C3-S4-C5 -57°; C2-C3-N6-C7 32°; C7-C8-C9-Br10 180°; C9-N11-O12-H21 -180°", "relative_energy_kj_per_mol": 1.65}
{"conformer": "5", "shape": "C2-C3-S4-C5 -56°; C2-C3-N6-C7 33°; C7-C8-C9-Br10 1°; C9-N11-O12-H21 180°", "relative_energy_kj_per_mol": 2.95}

## C=CC[C@H](C=O)/C=C/CF

{"conformer": "1", "shape": "C1-C2-C3-C4 -113°; C2-C3-C4-C5 -66°; C3-C4-C5-O6 -12°; C3-C4-C7-C8 -125°; C7-C8-C9-F10 2°", "relative_energy_kj_per_mol": 0.00}
{"conformer": "2", "shape": "C1-C2-C3-C4 114°; C2-C3-C4-C5 68°; C3-C4-C5-O6 4°; C3-C4-C7-C8 -127°; C7-C8-C9-F10 -119°", "relative_energy_kj_per_mol": 0.25}
{"conformer": "3", "shape": "C1-C2-C3-C4 119°; C2-C3-C4-C5 -178°; C3-C4-C5-O6 116°; C3-C4-C7-C8 -128°; C7-C8-C9-F10 -1°", "relative_energy_kj_per_mol": 2.61}
{"conformer": "4", "shape": "C1-C2-C3-C4 -118°; C2-C3-C4-C5 -171°; C3-C4-C5-O6 -118°; C3-C4-C7-C8 -117°; C7-C8-C9-F10 -122°", "relative_energy_kj_per_mol": 2.74}
{"conformer": "5", "shape": "C1-C2-C3-C4 -4°; C2-C3-C4-C5 -66°; C3-C4-C5-O6 143°; C3-C4-C7-C8 10°; C7-C8-C9-F10 121°", "relative_energy_kj_per_mol": 2.83}

## C=CC[C@H](C=O)/C=C\CF

{"conformer": "1", "shape": "C1-C2-C3-C4 -117°; C2-C3-C4-C5 -173°; C3-C4-C5-O6 -5°; C3-C4-C7-C8 -141°; C7-C8-C9-F10 -61°", "relative_energy_kj_per_mol": 0.00}
{"conformer": "2", "shape": "C1-C2-C3-C4 -119°; C2-C3-C4-C5 -174°; C3-C4-C5-O6 -3°; C3-C4-C7-C8 -145°; C7-C8-C9-F10 -33°", "relative_energy_kj_per_mol": 1.35}
{"conformer": "3", "shape": "C1-C2-C3-C4 -112°; C2-C3-C4-C5 -67°; C3-C4-C5-O6 -11°; C3-C4-C7-C8 -128°; C7-C8-C9-F10 -115°", "relative_energy_kj_per_mol": 1.89}
{"conformer": "4", "shape": "C1-C2-C3-C4 118°; C2-C3-C4-C5 67°; C3-C4-C5-O6 6°; C3-C4-C7-C8 -147°; C7-C8-C9-F10 -25°", "relative_energy_kj_per_mol": 2.42}
{"conformer": "5", "shape": "C1-C2-C3-C4 117°; C2-C3-C4-C5 67°; C3-C4-C5-O6 6°; C3-C4-C7-C8 -127°; C7-C8-C9-F10 -114°", "relative_energy_kj_per_mol": 3.59}

## C[S@](=O)C1=CCC[C@H]1C(N)=O

{"conformer": "1", "shape": "C1-S2-C4-C5 -80°; C7-C8-C9-N10 -166°; C8-C9-N10-H21 -12°; hydrogen bond N10-H···O3 2.00 Å", "relative_energy_kj_per_mol": 0.00}
{"conformer": "2", "shape": "C1-S2-C4-C5 117°; C7-C8-C9-N10 81°; C8-C9-N10-H21 16°", "relative_energy_kj_per_mol": 15.99}
{"conformer": "3", "shape": "C1-S2-C4-C5 118°; C7-C8-C9-N10 -16°; C8-C9-N10-H21 -179°", "relative_energy_kj_per_mol": 18.87}